# Computed conformers (isolated molecules, atoms numbered as in the SMILES, hydrogens last, ±0.4 kJ/mol)

## CN(/C=N\c1nc[nH]n1)[C@@H](c1nccc(S)c1NN)[Si](C)(C)C

conformer: shape, energy above the lowest (kJ/mol)
1: C1-N2-C3-N4 178°; C3-N4-C5-N6 -53°; C1-N2-C10-C11 -45°; N2-C10-C11-N12 114°; C14-C15-S16-H33 171°; hydrogen bond N18-H···N6 2.00 Å, 0.00
2: C1-N2-C3-N4 -7°; C3-N4-C5-N6 -57°; C1-N2-C10-C11 72°; N2-C10-C11-N12 -123°; C14-C15-S16-H33 153°; hydrogen bond N19-H···N6 2.15 Å, 11.92
3: C1-N2-C3-N4 12°; C3-N4-C5-N6 61°; C1-N2-C10-C11 -42°; N2-C10-C11-N12 131°; C14-C15-S16-H33 -120°, 14.07
4: C1-N2-C3-N4 -6°; C3-N4-C5-N6 122°; C1-N2-C10-C11 72°; N2-C10-C11-N12 -123°; C14-C15-S16-H33 153°; hydrogen bond N19-H···N9 2.23 Å, 14.98
5: C1-N2-C3-N4 -21°; C3-N4-C5-N6 137°; C1-N2-C10-C11 141°; N2-C10-C11-N12 93°; C14-C15-S16-H33 122°, 24.97

## CN(/C=N/c1nnn[nH]1)c1nnn[nH]1

1: C1-N2-C3-N4 179°; C3-N4-C5-N6 -7°; C1-N2-C10-N11 0°; hydrogen bond N14-H···N4 2.11 Å, 0.00
2: C1-N2-C3-N4 1°; C3-N4-C5-N6 0°; C1-N2-C10-N11 2°, 20.36
3: C1-N2-C3-N4 0°; C3-N4-C5-N6 0°; C1-N2-C10-N11 -178°, 23.58

## CN(/C=N\c1nnn[nH]1)c1nnn[nH]1

1: C1-N2-C3-N4 -19°; C3-N4-C5-N6 -36°; C1-N2-C10-N11 -168°, 0.00
2: C1-N2-C3-N4 -171°; C3-N4-C5-N6 -52°; C1-N2-C10-N11 27°; hydrogen bond N14-H···N6 1.82 Å, 0.91
3: C1-N2-C3-N4 -171°; C3-N4-C5-N6 -50°; C1-N2-C10-N11 23°; hydrogen bond N14-H···N6 1.79 Å, 0.94
4: C1-N2-C3-N4 -21°; C3-N4-C5-N6 -39°; C1-N2-C10-N11 -19°, 1.40

## CN(C=O)C(=O)N(N)c1[nH]nnc1Cl

1: C1-N2-C3-O4 -3°; C1-N2-C5-O6 -151°; N2-C5-N7-N8 33°; C5-N7-N8-H19 106°; C5-N7-C9-N10 -17°; hydrogen bond N10-H···O6 2.05 Å, 0.00
2: C1-N2-C3-O4 10°; C1-N2-C5-O6 18°; N2-C5-N7-N8 33°; C5-N7-N8-H19 -140°; C5-N7-C9-N10 -16°; hydrogen bond N10-H···O6 2.04 Å, 0.63
3: C1-N2-C3-O4 0°; C1-N2-C5-O6 158°; N2-C5-N7-N8 171°; C5-N7-N8-H19 -66°; C5-N7-C9-N10 150°, 2.78
4: C1-N2-C3-O4 -161°; C1-N2-C5-O6 24°; N2-C5-N7-N8 18°; C5-N7-N8-H19 -108°; C5-N7-C9-N10 -14°; hydrogen bond N10-H···O6 2.02 Å, 3.13
5: C1-N2-C3-O4 -6°; C1-N2-C5-O6 -18°; N2-C5-N7-N8 171°; C5-N7-N8-H19 45°; C5-N7-C9-N10 152°, 4.98

## CN(C=O)[C@@](Cl)(/C=N/O)c1ccc(NO)c(C(F)(F)F)n1

1: C1-N2-C3-O4 12°; C1-N2-C5-Cl6 -44°; N2-C5-C7-N8 10°; C7-N8-O9-H27 -179°; N2-C5-C10-C11 52°, 0.00
2: C1-N2-C3-O4 11°; C1-N2-C5-Cl6 -45°; N2-C5-C7-N8 10°; C7-N8-O9-H27 -178°; N2-C5-C10-C11 54°, 0.18
3: C1-N2-C3-O4 -9°; C1-N2-C5-Cl6 -75°; N2-C5-C7-N8 -122°; C7-N8-O9-H27 180°; N2-C5-C10-C11 120°, 1.30
4: C1-N2-C3-O4 14°; C1-N2-C5-Cl6 -150°; N2-C5-C7-N8 121°; C7-N8-O9-H27 179°; N2-C5-C10-C11 171°, 4.05
5: C1-N2-C3-O4 16°; C1-N2-C5-Cl6 82°; N2-C5-C7-N8 21°; C7-N8-O9-H27 177°; N2-C5-C10-C11 -72°, 7.68

## CN(C=O)[C@@](Cl)(/C=N\O)c1ccc(NO)c(C(F)(F)F)n1

1: C1-N2-C3-O4 -16°; C1-N2-C5-Cl6 -86°; N2-C5-C7-N8 60°; C7-N8-O9-H27 178°; N2-C5-C10-C11 -22°, 0.00
2: C1-N2-C3-O4 -12°; C1-N2-C5-Cl6 -93°; N2-C5-C7-N8 70°; C7-N8-O9-H27 179°; N2-C5-C10-C11 176°, 1.41
3: C1-N2-C3-O4 12°; C1-N2-C5-Cl6 65°; N2-C5-C7-N8 54°; C7-N8-O9-H27 -179°; N2-C5-C10-C11 -33°, 1.41
4: C1-N2-C3-O4 -176°; C1-N2-C5-Cl6 -5°; N2-C5-C7-N8 -50°; C7-N8-O9-H27 -177°; N2-C5-C10-C11 29°, 2.32
5: C1-N2-C3-O4 -10°; C1-N2-C5-Cl6 -175°; N2-C5-C7-N8 -49°; C7-N8-O9-H27 180°; N2-C5-C10-C11 34°, 3.04